# Calculated bond dissociation enthalpies of O=CN(CC(=O)O)Cc1ccc(F)cc1 (gas phase, 298.15 K, ±0.6 kcal/mol)

| bond | radicals formed | bond dissociation enthalpy (kcal/mol) |
| --- | --- | --- |
| C-N | [CH]=O (formyl radical) + O=C(O)C[N]Cc1ccc(F)cc1 | 95.0 |
| C-N | O=C[N]Cc1ccc(F)cc1 + [CH2]C(=O)O | 89.5 |
| C-C | [CH2]N(C=O)Cc1ccc(F)cc1 + O=[C]O | 85.1 |
| C-O | O=[C]CN(C=O)Cc1ccc(F)cc1 + [OH] (hydroxyl radical) | 109.5 |
| C-N | O=C[N]CC(=O)O + [CH2]c1ccc(F)cc1 | 83.2 |
| C-C | [CH2]N(C=O)CC(=O)O + Fc1cc[c]cc1 | 99.0 |
| C-F | O=CN(CC(=O)O)Cc1cc[c]cc1 + [F] (fluorine atom) | 126.5 |
| C-H | O=[C]N(CC(=O)O)Cc1ccc(F)cc1 + [H] (hydrogen atom) | 94.9 |
| C-H | O=CN([CH]C(=O)O)Cc1ccc(F)cc1 + [H] (hydrogen atom) | 86.3 |
| O-H | [O]C(=O)CN(C=O)Cc1ccc(F)cc1 + [H] (hydrogen atom) | 110.9 |
| C-H | O=CN([CH]c1ccc(F)cc1)CC(=O)O + [H] (hydrogen atom) | 87.1 |
| C-H | O=CN(CC(=O)O)Cc1[c]cc(F)cc1 + [H] (hydrogen atom) | 113.3 |
| C-H | O=CN(CC(=O)O)Cc1c[c]c(F)cc1 + [H] (hydrogen atom) | 115.4 |